Computed vibrations of O/N=C/CSC1CCCCCC1, C9H17NOS (gas phase, harmonic)

Harmonic vibrations (cm^-1): 30, 54, 87, 112, 143, 163, 199, 212, 264, 296, 335, 367, 375, 390, 395, 424, 519, 563, 587, 700, 740, 742, 777, 842, 854, 866, 884, 936, 954, 968, 993, 1024, 1033, 1038, 1086, 1095, 1149, 1165, 1177, 1217, 1225, 1237, 1251, 1263, 1276, 1286, 1317, 1329, 1353, 1370, 1387, 1392, 1404, 1406, 1410, 1432, 1466, 1482, 1485, 1492, 1495, 1508, 1512, 1696, 3015, 3018, 3022, 3023, 3027, 3038, 3049, 3058, 3065, 3067, 3067, 3070, 3073, 3084, 3123, 3135, 3847
Zero-point energy: 160.1 kcal/mol
Entropy at 298.15 K (vibrations below 60 cm^-1 counted as 60): 470.6 J/(mol K)
Rotational constants (GHz): 1.532, 0.433, 0.427